# Calculated bond lengths and angles (isolated molecules, atoms numbered as in the SMILES, hydrogens last)

## NC(=O)CNC(=O)c1ccccc1

bond,length (Å)
N1-C2,1.351
C2=O3,1.217
C2-C4,1.527
C4-N5,1.450
N5-C6,1.354
C6=O7,1.227
C6-C8,1.493
C8:C9,1.395
C9:C10,1.390
C10:C11,1.390
C11:C12,1.391
C12:C13,1.388
C13:C8,1.394

angle,value (degrees)
N1-C2-O3,124.3
N1-C2-C4,114.1
O3-C2-C4,121.6
C2-C4-N5,112.9
C4-N5-C6,121.6
N5-C6-O7,121.8
N5-C6-C8,116.6
O7-C6-C8,121.6
C6-C8-C9,123.0
C6-C8-C13,117.4
C9-C8-C13,119.6
C8-C9-C10,120.1
C9-C10-C11,120.0
C10-C11-C12,120.0

## N[C@@H](C=O)NC(=O)c1ccccc1

bond,length (Å)
N1-C2,1.443
C2-C3,1.515
C3=O4,1.207
C2-N5,1.443
N5-C6,1.359
C6=O7,1.223
C6-C8,1.494
C8:C9,1.394
C9:C10,1.388
C10:C11,1.392
C11:C12,1.390
C12:C13,1.390
C13:C8,1.395

angle,value (degrees)
N1-C2-C3,108.6
N1-C2-N5,116.3
C3-C2-N5,108.3
C2-C3-O4,123.4
C2-N5-C6,119.2
N5-C6-O7,121.1
N5-C6-C8,116.8
O7-C6-C8,122.0
C6-C8-C9,117.4
C6-C8-C13,123.0
C9-C8-C13,119.7
C8-C9-C10,120.2
C9-C10-C11,120.1
C10-C11-C12,120.0

## N[C@@H](NC(=O)c1ccccc1)C(=O)O

bond,length (Å)
N1-C2,1.449
C2-N3,1.441
N3-C4,1.365
C4=O5,1.222
C4-C6,1.492
C6:C7,1.395
C7:C8,1.390
C8:C9,1.390
C9:C10,1.392
C10:C11,1.388
C2-C12,1.529
C12=O13,1.201
C12-O14,1.330
C11:C6,1.394

angle,value (degrees)
N1-C2-N3,115.9
N1-C2-C12,109.7
N3-C2-C12,107.7
C2-N3-C4,118.0
N3-C4-O5,121.0
N3-C4-C6,116.6
O5-C4-C6,122.4
C4-C6-C7,122.7
C4-C6-C11,117.5
C7-C6-C11,119.8
C6-C7-C8,120.0
C7-C8-C9,120.0
C8-C9-C10,120.0
C9-C10-C11,120.0